Conformers, calculated (isolated molecules, atoms numbered as in the SMILES, hydrogens last, ±0.1 kcal/mol)

**CN(C)[C@H]1CCCCCN1**

conformer	shape	relative energy (kcal/mol)
1	C1-N2-C4-C5 170°	0.00
2	C1-N2-C4-C5 73°	0.52
3	C1-N2-C4-C5 -73°	1.62
4	C1-N2-C4-C5 -61°	3.04
5	C1-N2-C4-C5 158°	3.37

**c1csc(Cc2ccnc3cscc23)c1**

conformer	shape	relative energy (kcal/mol)
1	S3-C4-C5-C6 -49°; C4-C5-C6-C7 119°	0.00
2	S3-C4-C5-C6 143°; C4-C5-C6-C7 117°	0.16
3	S3-C4-C5-C6 61°; C4-C5-C6-C7 91°	0.99
4	S3-C4-C5-C6 -92°; C4-C5-C6-C7 90°	1.47